# Computed electron affinities of radicals (gas phase, 298.15 K, from a machine-learned potential, ±0.5 kcal/mol)

radical,anion,electron affinity (kcal/mol)
CC(C)C1=Nc2ccc(C=O)cc2[N]1,CC(C)c1nc2ccc(C=O)cc2[n-]1,82.8
[O]NC1CCC(F)CN1,[O-]NC1CCC(F)CN1,20.4
O[N]C1CCC(F)CN1,O[N-]C1CCC(F)CN1,16.6
ONC1CCC(F)C[N]1,ONC1CCC(F)C[N-]1,43.2
C1[N]CC2CCC2N1,C1[N-]CC2CCC2N1,24.0
C1[N]C2CCC2CN1,C1[N-]C2CCC2CN1,24.4